Computed positions (Å), relaxed molecules. Atoms in no particular order

Positions:
H1 -0.498 -0.745 1.525
H2 -2.022 -2.282 4.014
H3 2.147 2.376 -2.992
H4 -3.685 -1.848 2.437
C5 -2.913 -1.129 2.730
C6 -1.048 0.648 -0.125
H7 -3.347 0.236 1.061
H8 0.933 -1.276 0.115
C9 2.416 -0.502 -1.207
C10 -1.308 -0.211 1.054
C11 1.191 -0.469 -0.554
H12 3.105 -1.317 -1.043
C13 4.026 0.503 -2.750
H14 -3.355 -0.470 3.486
C15 0.299 0.580 -0.779
C16 -2.545 -0.311 1.545
N17 5.051 0.483 -3.288
O18 -1.893 1.407 -0.567
O19 -1.768 -1.787 3.235
C20 2.757 0.529 -2.081
H21 -0.062 2.398 -1.835
C22 0.646 1.601 -1.666
C23 1.870 1.585 -2.312

Bonds of each atom but hydrogen, with their lengths:
C5: H4 1.095, H14 1.096, C16 1.486, O19 1.414
C6: C10 1.482, C15 1.499, O18 1.219
C9: C11 1.389, H12 1.080, C20 1.394
C10: H1 1.078, C6 1.482, C16 1.335
C11: H8 1.080, C9 1.389, C15 1.395
C13: N17 1.158, C20 1.435
C15: C6 1.499, C11 1.395, C22 1.396
C16: C5 1.486, H7 1.085, C10 1.335
N17: C13 1.158
O18: C6 1.219
O19: H2 0.957, C5 1.414
C20: C9 1.394, C13 1.435, C23 1.398
C22: C15 1.396, H21 1.079, C23 1.384
C23: H3 1.079, C20 1.398, C22 1.384

Double bonds: C6=O18, C10=C16
Triple bond: C13#N17
Aromatic bonds: C9:C11, C9:C20, C11:C15, C15:C22, C20:C23, C22:C23

C10=C16 E: C6 and C5 on opposite sides

SMILES: N#Cc1ccc(C(=O)/C=C/CO)cc1

Atoms in the order of the SMILES: N17, C13, C20, C23, C22, C15, C6, O18, C10, C16, C5, O19, C11, C9

Positions:
C1 0.721 1.078 -0.307
C2 1.130 -2.251 -1.218
C3 1.727 -0.980 -0.626
H4 -0.337 -3.773 -1.003
H5 2.307 -0.474 -1.403
H6 1.424 1.540 -1.003
H7 0.034 -2.880 0.505
H8 2.415 -1.312 0.157
H9 -2.776 1.775 2.237
C10 -0.263 2.040 0.279
C11 -0.107 -2.804 -0.572
H12 -1.599 3.119 2.248
O13 -1.166 1.467 1.068
O14 -0.209 3.220 0.033
H15 -2.659 2.894 0.848
N16 0.723 -0.149 0.003
C17 -2.111 2.383 1.635
H18 -0.935 -2.113 -0.725
O19 1.681 -2.782 -2.155

Bonds of each atom but hydrogen, with their lengths:
C1: H6 1.092, C10 1.496, N16 1.266
C2: C3 1.524, C11 1.501, O19 1.210
C3: C2 1.524, H5 1.094, H8 1.094, N16 1.447
C10: C1 1.496, O13 1.329, O14 1.207
C11: C2 1.501, H4 1.085, H7 1.089, H18 1.089
O13: C10 1.329, C17 1.433
O14: C10 1.207
N16: C1 1.266, C3 1.447
C17: H9 1.084, H12 1.086, O13 1.433, H15 1.087
O19: C2 1.210

Double bonds: C1=N16, C2=O19, C10=O14

C1=N16 E: C10 and C3 on opposite sides

SMILES: COC(=O)/C=N/CC(C)=O

Atoms in the order of the SMILES: C17, O13, C10, O14, C1, N16, C3, C2, C11, O19